# Isomers (computed, gas phase, 298.15 K)

## C12H22N4O3 (±3 kJ/mol)

isomer: enthalpy above the lowest of these (kJ/mol)
COC(=O)[C@@]1(NC(=O)N2CCC2)CC[C@@H](NN)CC1: 57
O=C(OC1NCCCN1)[C@H]1CCN[C@@H]2NCOC[C@@H]21: 0

## C11H13FO (±2 kJ/mol)

CC(=O)C[C@H](F)Cc1ccccc1: 0
CC(=O)[C@H](F)CCc1ccccc1: 12
C=C(C)[C@H](F)COc1ccccc1: 108
C=CCCOCc1ccc(F)cc1: 130
Cc1ccc(C[C@H](F)[C@@H]2CO2)cc1: 123

## C15H23N5O (±4 kJ/mol)

C[C@]12CC[C@H](NC(=O)c3cnncc3CN)[C@H]1CCNC2: 198
CCc1c(NC(C)=O)cnnc1/N=C/[C@H]1CCCCNC1: 248
O=C(Nc1ncncn1)N[C@H]1CCC[C@H]2CCCC[C@@H]2C1: 0

## C10H7N (±2 kJ/mol)

C#C[C@H]1C=C1c1ccncc1: 147
N#CC1=C[C@H]1c1ccccc1: 0

## C9H7F3O (±2 kJ/mol)

FC(F)(F)c1ccc([C@H]2CO2)cc1: 80
O/C=C\c1ccc(C(F)(F)F)cc1: 13
C#CC/C(=C\C=C)C(=O)C(F)(F)F: 272
O=C[C@H](c1ccccc1)C(F)(F)F: 0

## C5H6N2O2 (±1.7 kJ/mol)

CC(=O)c1c[nH]c(O)n1: 0
CC(=O)Oc1c[nH]cn1: 10
COc1c[nH]c(C=O)n1: 82
CC(=O)Oc1ncc[nH]1: 5